## Bond dissociation enthalpies (computed, isolated molecules, 298.15 K, some bonds left out, machine-learned potential, ±3 kJ/mol)

### c1cnn(CNC2Cc3cocc32)c1

bond: radicals formed; bond dissociation enthalpy (kJ/mol)
C-N: [NH]Cn1cccn1 + [CH]1Cc2cocc21; 343
C-N: [CH2]n1cccn1 + [NH]C1Cc2cocc21; 344
C-H: c1cnn(CN[C]2Cc3cocc32)c1 + hydrogen atom ([H]); 372
C-H: [CH](NC1Cc2cocc21)n1cccn1 + hydrogen atom ([H]); 382
C-N: C1=C[N]N=C1 + [CH2]NC1Cc2cocc21; 388
C-H: [CH]1c2cocc2C1NCn1cccn1 + hydrogen atom ([H]); 391
N-H: c1cnn(C[N]C2Cc3cocc32)c1 + hydrogen atom ([H]); 412
C-H: [c]1ccn(CNC2Cc3cocc32)n1 + hydrogen atom ([H]); 491
C-H: [c]1occ2c1C(NCn1cccn1)C2 + hydrogen atom ([H]); 496
C-H: [c]1occ2c1CC2NCn1cccn1 + hydrogen atom ([H]); 497
C-H: [c]1ccnn1CNC1Cc2cocc21 + hydrogen atom ([H]); 499
C-H: [c]1cnn(CNC2Cc3cocc32)c1 + hydrogen atom ([H]); 504

### c1cnnc(COC2COCC3CCCCC32)c1

C-O: [CH2]c1cccnn1 + [O]C1COCC2CCCCC12; 312
C-H: [CH](OC1COCC2CCCCC21)c1cccnn1 + hydrogen atom ([H]); 348
C-O: [O]Cc1cccnn1 + [CH]1COCC2CCCCC12; 366
C-H: c1cnnc(CO[C]2COCC3CCCCC23)c1 + hydrogen atom ([H]); 403
C-C: [c]1cccnn1 + [CH2]OC1COCC2CCCCC21; 405
C-H: [CH]1OCC(OCc2cccnn2)C2CCCCC12 + hydrogen atom ([H]); 406
C-H: [CH]1OCC2CCCCC2C1OCc1cccnn1 + hydrogen atom ([H]); 407
C-H: c1cnnc(COC2COCC3CCCC[C]32)c1 + hydrogen atom ([H]); 411
C-H: c1cnnc(COC2COC[C]3CCCCC32)c1 + hydrogen atom ([H]); 415
C-H: [CH]1CCC2COCC(OCc3cccnn3)C2C1 + hydrogen atom ([H]); 417
C-H: [CH]1CCC2C(C1)COCC2OCc1cccnn1 + hydrogen atom ([H]); 417
C-H: [CH]1CCCC2C1COCC2OCc1cccnn1 + hydrogen atom ([H]); 418
C-H: [c]1ccc(COC2COCC3CCCCC32)nn1 + hydrogen atom ([H]); 458
C-H: [c]1cnnc(COC2COCC3CCCCC32)c1 + hydrogen atom ([H]); 467
C-H: [c]1ccnnc1COC1COCC2CCCCC21 + hydrogen atom ([H]); 470

### c1cnnc(Cc2c[nH]c3c2CCC(CCCC2CCCC2)N3)c1

N-H: c1cnnc(Cc2c[nH]c3c2CCC(CCCC2CCCC2)[N]3)c1 + hydrogen atom ([H]); 313
N-H: C1=C(Cc2cccnn2)C2=C([N]1)NC(CCCC1CCCC1)CC2 + hydrogen atom ([H]); 315
C-H: [CH](c1cccnn1)c1c[nH]c2c1CCC(CCCC1CCCC1)N2 + hydrogen atom ([H]); 332
C-C: [CH]1CCc2c(Cc3cccnn3)c[nH]c2N1 + [CH2]CCC1CCCC1; 347
C-C: [CH2]CCC1CCc2c(Cc3cccnn3)c[nH]c2N1 + [CH]1CCCC1; 358
C-H: [CH]1CC(CCCC2CCCC2)Nc2[nH]cc(Cc3cccnn3)c21 + hydrogen atom ([H]); 363
C-C: [CH2]CC1CCc2c(Cc3cccnn3)c[nH]c2N1 + [CH2]C1CCCC1; 367
C-C: [CH2]C1CCc2c(Cc3cccnn3)c[nH]c2N1 + [CH2]CC1CCCC1; 369
C-C: [c]1cccnn1 + [CH2]c1c[nH]c2c1CCC(CCCC1CCCC1)N2; 376
C-H: c1cnnc(Cc2c[nH]c3c2CC[C](CCCC2CCCC2)N3)c1 + hydrogen atom ([H]); 384
C-H: c1cnnc(Cc2c[nH]c3c2CCC(CCC[C]2CCCC2)N3)c1 + hydrogen atom ([H]); 397
C-H: [CH]1CCC(CCCC2CCc3c(Cc4cccnn4)c[nH]c3N2)C1 + hydrogen atom ([H]); 401
C-H: [CH]1CCCC1CCCC1CCc2c(Cc3cccnn3)c[nH]c2N1 + hydrogen atom ([H]); 405
C-H: [CH](CC1CCCC1)CC1CCc2c(Cc3cccnn3)c[nH]c2N1 + hydrogen atom ([H]); 406
C-H: [CH](CCC1CCc2c(Cc3cccnn3)c[nH]c2N1)C1CCCC1 + hydrogen atom ([H]); 414
C-H: [CH](CCC1CCCC1)C1CCc2c(Cc3cccnn3)c[nH]c2N1 + hydrogen atom ([H]); 414
C-H: [CH]1Cc2c(Cc3cccnn3)c[nH]c2NC1CCCC1CCCC1 + hydrogen atom ([H]); 415
C-C: [CH2]c1cccnn1 + [c]1c[nH]c2c1CCC(CCCC1CCCC1)N2; 421
C-H: [c]1ccc(Cc2c[nH]c3c2CCC(CCCC2CCCC2)N3)nn1 + hydrogen atom ([H]); 454
C-H: [c]1cnnc(Cc2c[nH]c3c2CCC(CCCC2CCCC2)N3)c1 + hydrogen atom ([H]); 464
C-H: [c]1ccnnc1Cc1c[nH]c2c1CCC(CCCC1CCCC1)N2 + hydrogen atom ([H]); 467
C-H: [c]1[nH]c2c(c1Cc1cccnn1)CCC(CCCC1CCCC1)N2 + hydrogen atom ([H]); 477